## Calculated bonds broken and formed (isolated molecules, 298.15 K, bond dissociation enthalpies in kJ/mol, from a machine-learned potential, ±2 kJ/mol)

CCC(C)(C)CCN + water, O → CC(C)(CCN)CCO + hydrogen, [H][H]
Broken: C-H in CCC(C)(C)CCN 422.3, O-H in water, O 496.4
Formed: C-O in CC(C)(CCN)CCO 386.4, H-H in hydrogen, [H][H] 435.4
ΔH = 918.7 - 821.8 = 96.9 kJ/mol